Computed electron affinities of radicals (isolated molecules, 298.15 K, ±0.4 kcal/mol)

| radical | anion | electron affinity (kcal/mol) |
| --- | --- | --- |
| C=CCNC([NH])=S | C=CCNC([NH-])=S | 65.2 |
| C=C[N]C(=S)NCF | C=C[N-]C(=S)NCF | 68.8 |
| C=CC[N]C(N)=S | C=CC[N-]C(N)=S | 69.3 |
| C=CNC(=S)[N]CF | C=CNC(=S)[N-]CF | 79.7 |